# Heats of reaction (calculated, gas phase, 298.15 K, machine-learned potential, ±0.6 kcal/mol)

| reaction | reaction enthalpy (kcal/mol) | Gibbs energy of reaction (kcal/mol) |
| --- | --- | --- |
| CO (methanol) + N#CCCCO → COOCCCC#N + [H][H] (hydrogen) | 67.3 | 70.9 |
| C#N (hydrogen cyanide) + CCCCOOC → COOCCCC#N + C (methane) | -11.0 | -10.6 |
| COOCCC(Cl)C#N + Cl (hydrogen chloride) → COOCCCC#N + ClCl (chlorine) | 23.4 | 22.7 |
| COOCCCC(N)=O → COOCCCC#N + O (water) | 17.3 | 6.2 |